Geometry of NN[C@H]1CNc2[nH]cnc21, C5H9N5 (computed, isolated molecules, Å, at the energy minimum)

19
NN[C@H]1CNc2[nH]cnc21
H 1.2355 1.7336 2.6686
H 0.1529 -2.5649 -2.0894
H 1.0601 -3.4834 0.0962
H -1.5809 0.0538 -2.3598
C -1.2076 1.2523 -0.6882
C -0.4506 0.8797 0.6154
N -0.8076 0.2622 -1.7439
H 1.5462 0.2919 1.9537
N 1.5934 1.3009 1.8282
C -0.1682 -0.5669 0.3395
N 0.1413 -2.0580 -1.2245
H -1.0697 1.0644 1.4931
C 0.6319 -2.5024 -0.0108
C -0.3732 -0.8202 -0.9745
H -0.9536 2.2606 -1.0055
N 0.4796 -1.6214 0.9500
N 0.7480 1.7136 0.7523
H 1.3040 1.6141 -0.0896
H -2.2814 1.1902 -0.5109

Rotational constants (GHz): 2.093, 1.370, 0.912